## Bond strengths (calculated, isolated molecules, 298.15 K, some bonds left out, ±0.5 kcal/mol)

### COc1ccc(CC=NO)cc1

| bond | radicals formed | bond dissociation enthalpy (kcal/mol) |
| --- | --- | --- |
| C-H | COc1[c]cc(CC=NO)cc1 + hydrogen atom ([H]) | 112.5 |
| C-H | COc1c[c]c(CC=NO)cc1 + hydrogen atom ([H]) | 112.5 |
| C-H | COc1ccc(C[C]=NO)cc1 + hydrogen atom ([H]) | 104.9 |
| C-O | methoxy radical (C[O]) + ON=CCc1cc[c]cc1 | 101.9 |
| C-H | [CH2]Oc1ccc(CC=NO)cc1 + hydrogen atom ([H]) | 97.6 |
| C-C | COc1cc[c]cc1 + [CH2]C=NO | 89.2 |
| C-C | [CH2]c1ccc(OC)cc1 + [CH]=NO | 84.5 |
| O-H | COc1ccc(CC=N[O])cc1 + hydrogen atom ([H]) | 84.5 |
| C-H | COc1ccc([CH]C=NO)cc1 + hydrogen atom ([H]) | 78.9 |
| C-O | methyl radical ([CH3]) + [O]c1ccc(CC=NO)cc1 | 64.4 |
| N-O | COc1ccc(CC=[N])cc1 + hydroxyl radical ([OH]) | 61.7 |

### CN(C)C1NC1C=O

| bond | radicals formed | bond dissociation enthalpy (kcal/mol) |
| --- | --- | --- |
| C-H | CN(C)C1N[C]1C=O + hydrogen atom ([H]) | 99.4 |
| N-H | CN(C)C1[N]C1C=O + hydrogen atom ([H]) | 99.2 |
| C-H | CN(C)[C]1NC1C=O + hydrogen atom ([H]) | 98.6 |
| C-H | [CH2]N(C)C1NC1C=O + hydrogen atom ([H]) | 96.2 |
| C-C | CN(C)C1[CH]N1 + formyl radical ([CH]=O) | 92.2 |
| C-H | CN(C)C1NC1[C]=O + hydrogen atom ([H]) | 91.0 |
| C-N | C[N]C + O=CC1[CH]N1 | 88.8 |
| C-N | methyl radical ([CH3]) + C[N]C1NC1C=O | 77.8 |

### O=c1cc(Cl)[nH]c(=O)[nH]1

| bond | radicals formed | bond dissociation enthalpy (kcal/mol) |
| --- | --- | --- |
| N-H | O=C1C=C(Cl)NC(=O)[N]1 + hydrogen atom ([H]) | 123.0 |
| C-H | O=c1[c]c(Cl)[nH]c(=O)[nH]1 + hydrogen atom ([H]) | 120.9 |
| N-H | O=C1C=C(Cl)[N]C(=O)N1 + hydrogen atom ([H]) | 99.2 |
| C-Cl | O=c1c[c][nH]c(=O)[nH]1 + chlorine atom ([Cl]) | 95.5 |

### O=C(O)C1CCC(F)CC1

| bond | radicals formed | bond dissociation enthalpy (kcal/mol) |
| --- | --- | --- |
| C-F | O=C(O)C1CC[CH]CC1 + fluorine atom ([F]) | 115.3 |
| C-O | O=[C]C1CCC(F)CC1 + hydroxyl radical ([OH]) | 108.9 |
| O-H | [O]C(=O)C1CCC(F)CC1 + hydrogen atom ([H]) | 108.8 |
| C-H | O=C(O)C1C[CH]C(F)CC1 + hydrogen atom ([H]) | 100.5 |
| C-H | O=C(O)C1[CH]CC(F)CC1 + hydrogen atom ([H]) | 99.7 |
| C-H | O=C(O)C1CC[C](F)CC1 + hydrogen atom ([H]) | 98.5 |
| C-C | O=[C]O + FC1CC[CH]CC1 | 91.8 |
| C-H | O=C(O)[C]1CCC(F)CC1 + hydrogen atom ([H]) | 90.7 |

### CN(C)C=Cc1ccc(C(F)(F)F)cc1

| bond | radicals formed | bond dissociation enthalpy (kcal/mol) |
| --- | --- | --- |
| C-C | [CH]=CN(C)C + FC(F)(F)c1cc[c]cc1 | 119.2 |
| C-F | CN(C)C=Cc1ccc([C](F)F)cc1 + fluorine atom ([F]) | 118.2 |
| C-H | CN(C)C=Cc1c[c]c(C(F)(F)F)cc1 + hydrogen atom ([H]) | 113.6 |
| C-H | CN(C)C=Cc1[c]cc(C(F)(F)F)cc1 + hydrogen atom ([H]) | 112.0 |
| C-C | CN(C)C=Cc1cc[c]cc1 + F[C](F)F | 111.9 |
| C-H | CN(C)C=[C]c1ccc(C(F)(F)F)cc1 + hydrogen atom ([H]) | 106.2 |
| C-H | CN(C)[C]=Cc1ccc(C(F)(F)F)cc1 + hydrogen atom ([H]) | 105.4 |
| C-N | C[N]C + [CH]=Cc1ccc(C(F)(F)F)cc1 | 97.1 |
| C-H | [CH2]N(C)C=Cc1ccc(C(F)(F)F)cc1 + hydrogen atom ([H]) | 90.5 |
| C-N | methyl radical ([CH3]) + C[N]C=Cc1ccc(C(F)(F)F)cc1 | 64.7 |

### NCC(CCl)c1ccc(C(F)(F)F)cc1

| bond | radicals formed | bond dissociation enthalpy (kcal/mol) |
| --- | --- | --- |
| C-F | NCC(CCl)c1ccc([C](F)F)cc1 + fluorine atom ([F]) | 119.2 |
| C-H | NCC(CCl)c1c[c]c(C(F)(F)F)cc1 + hydrogen atom ([H]) | 113.8 |
| C-H | NCC(CCl)c1[c]cc(C(F)(F)F)cc1 + hydrogen atom ([H]) | 112.5 |
| C-C | NCC(CCl)c1cc[c]cc1 + F[C](F)F | 110.6 |
| C-C | NC[CH]CCl + FC(F)(F)c1cc[c]cc1 | 100.9 |
| N-H | [NH]CC(CCl)c1ccc(C(F)(F)F)cc1 + hydrogen atom ([H]) | 99.4 |
| C-H | NCC([CH]Cl)c1ccc(C(F)(F)F)cc1 + hydrogen atom ([H]) | 97.3 |
| C-H | N[CH]C(CCl)c1ccc(C(F)(F)F)cc1 + hydrogen atom ([H]) | 91.4 |
| C-H | NC[C](CCl)c1ccc(C(F)(F)F)cc1 + hydrogen atom ([H]) | 87.8 |
| C-N | amino radical ([NH2]) + [CH2]C(CCl)c1ccc(C(F)(F)F)cc1 | 86.3 |
| C-Cl | [CH2]C(CN)c1ccc(C(F)(F)F)cc1 + chlorine atom ([Cl]) | 84.2 |
| C-C | NC[CH]c1ccc(C(F)(F)F)cc1 + [CH2]Cl | 76.7 |
| C-C | [CH2]N + FC(F)(F)c1ccc([CH]CCl)cc1 | 70.6 |

### OC(O)(CCl)CC1CO1

| bond | radicals formed | bond dissociation enthalpy (kcal/mol) |
| --- | --- | --- |
| O-H | [O]C(O)(CCl)CC1CO1 + hydrogen atom ([H]) | 109.3 |
| C-H | OC(O)(CCl)C[C]1CO1 + hydrogen atom ([H]) | 104.5 |
| C-H | OC(O)(CCl)CC1[CH]O1 + hydrogen atom ([H]) | 104.1 |
| C-O | hydroxyl radical ([OH]) + O[C](CCl)CC1CO1 | 99.4 |
| C-H | OC(O)([CH]C1CO1)CCl + hydrogen atom ([H]) | 99.2 |
| C-C | [CH2]C(O)(O)CCl + [CH]1CO1 | 98.9 |
| C-H | OC(O)([CH]Cl)CC1CO1 + hydrogen atom ([H]) | 98.7 |
| C-C | O[C](O)CCl + [CH2]C1CO1 | 86.2 |
| C-Cl | [CH2]C(O)(O)CC1CO1 + chlorine atom ([Cl]) | 85.2 |
| C-C | O[C](O)CC1CO1 + [CH2]Cl | 84.9 |

### CCc1cc(Br)nc(S)n1

| bond | radicals formed | bond dissociation enthalpy (kcal/mol) |
| --- | --- | --- |
| C-H | CCc1[c]c(Br)nc(S)n1 + hydrogen atom ([H]) | 116.0 |
| C-H | [CH2]Cc1cc(Br)nc(S)n1 + hydrogen atom ([H]) | 102.2 |
| C-C | ethyl radical ([CH2]C) + Sc1n[c]cc(Br)n1 | 100.8 |
| S-H | CCc1cc(Br)nc([S])n1 + hydrogen atom ([H]) | 89.7 |
| C-S | CCc1cc(Br)n[c]n1 + sulfanyl radical ([SH]) | 87.6 |
| C-C | methyl radical ([CH3]) + [CH2]c1cc(Br)nc(S)n1 | 80.6 |
| C-Br | CCc1c[c]nc(S)n1 + bromine atom ([Br]) | 77.2 |